## Enthalpies of homolysis of CC(=O)CCC(O)C(O)Cc1ccccc1 (calculated, gas phase, 298.15 K, ±0.6 kcal/mol)

{"bond": "C-C", "radicals_formed": "[CH3] + O=[C]CCC(O)C(O)Cc1ccccc1", "enthalpy_of_homolysis_kcal_per_mol": 85.7}
{"bond": "C-C", "radicals_formed": "C[C]=O + [CH2]CC(O)C(O)Cc1ccccc1", "enthalpy_of_homolysis_kcal_per_mol": 85.9}
{"bond": "C-C", "radicals_formed": "[CH2]C(C)=O + [CH2]C(O)C(O)Cc1ccccc1", "enthalpy_of_homolysis_kcal_per_mol": 87.1}
{"bond": "C-C", "radicals_formed": "[CH2]CC(C)=O + O[CH]C(O)Cc1ccccc1", "enthalpy_of_homolysis_kcal_per_mol": 88.9}
{"bond": "C-O", "radicals_formed": "CC(=O)CC[CH]C(O)Cc1ccccc1 + [OH]", "enthalpy_of_homolysis_kcal_per_mol": 98.6}
{"bond": "C-C", "radicals_formed": "CC(=O)CC[CH]O + O[CH]Cc1ccccc1", "enthalpy_of_homolysis_kcal_per_mol": 83.9}
{"bond": "C-O", "radicals_formed": "CC(=O)CCC(O)[CH]Cc1ccccc1 + [OH]", "enthalpy_of_homolysis_kcal_per_mol": 99.4}
{"bond": "C-C", "radicals_formed": "CC(=O)CCC(O)[CH]O + [CH2]c1ccccc1", "enthalpy_of_homolysis_kcal_per_mol": 75.4}
{"bond": "C-C", "radicals_formed": "[CH2]C(O)C(O)CCC(C)=O + [c]1ccccc1", "enthalpy_of_homolysis_kcal_per_mol": 105.0}
{"bond": "C-H", "radicals_formed": "[CH2]C(=O)CCC(O)C(O)Cc1ccccc1 + [H]", "enthalpy_of_homolysis_kcal_per_mol": 97.4}
{"bond": "C-H", "radicals_formed": "CC(=O)[CH]CC(O)C(O)Cc1ccccc1 + [H]", "enthalpy_of_homolysis_kcal_per_mol": 92.1}
{"bond": "C-H", "radicals_formed": "CC(=O)C[CH]C(O)C(O)Cc1ccccc1 + [H]", "enthalpy_of_homolysis_kcal_per_mol": 99.2}
{"bond": "C-H", "radicals_formed": "CC(=O)CC[C](O)C(O)Cc1ccccc1 + [H]", "enthalpy_of_homolysis_kcal_per_mol": 91.5}
{"bond": "O-H", "radicals_formed": "CC(=O)CCC([O])C(O)Cc1ccccc1 + [H]", "enthalpy_of_homolysis_kcal_per_mol": 107.3}
{"bond": "C-H", "radicals_formed": "CC(=O)CCC(O)[C](O)Cc1ccccc1 + [H]", "enthalpy_of_homolysis_kcal_per_mol": 94.6}
{"bond": "O-H", "radicals_formed": "CC(=O)CCC(O)C([O])Cc1ccccc1 + [H]", "enthalpy_of_homolysis_kcal_per_mol": 106.6}
{"bond": "C-H", "radicals_formed": "CC(=O)CCC(O)C(O)[CH]c1ccccc1 + [H]", "enthalpy_of_homolysis_kcal_per_mol": 90.2}
{"bond": "C-H", "radicals_formed": "CC(=O)CCC(O)C(O)Cc1[c]cccc1 + [H]", "enthalpy_of_homolysis_kcal_per_mol": 113.9}
{"bond": "C-H", "radicals_formed": "CC(=O)CCC(O)C(O)Cc1c[c]ccc1 + [H]", "enthalpy_of_homolysis_kcal_per_mol": 113.4}
{"bond": "C-H", "radicals_formed": "CC(=O)CCC(O)C(O)Cc1cc[c]cc1 + [H]", "enthalpy_of_homolysis_kcal_per_mol": 113.8}